Tautomeric equilibria, computed (gas phase, 298.15 K, ±0.014 to 0.04 eV)

tautomer A: tautomer B, ΔH (A to B) (eV), ΔG (A to B) (eV)
- CCCSCC(=O)OC: CCCSC=C(O)OC, 0.846, 0.870
- Cc1nc(O)co1: CC1=NC(=O)CO1, -0.307, -0.305
- Cc1nc(O)co1: C=C1NC(=O)CO1, 0.032, 0.049
- Cc1nc(O)co1: C=C1NC(O)=CO1, 1.293, 1.304
- Cc1nc(O)co1: C=C1N=C(O)CO1, 0.452, 0.484
- C1CCC2c3[nH]nnc3C(OCc3nnon3)SC2C1: C1CCC2c3n[nH]nc3C(OCc3nnon3)SC2C1, -0.184, -0.184
- C1CCC2c3[nH]nnc3C(OCc3nnon3)SC2C1: C1CCC2c3nn[nH]c3C(OCc3nnon3)SC2C1, 0.014, 0.022
- O=C(NC1CCCCCN1)NC12CCSC1Nc1[nH]ccc12: O=C(NC1CCCCCN1)NC12CCSC1NC1=NC=CC12, 0.209, 0.187
- O=C(NC1CCCCCN1)NC12CCSC1Nc1[nH]ccc12: OC(=NC12CCSC1N=C1NC=CC12)NC1CCCCCN1, 0.765, 0.796
- O=C(NC1CCCCCN1)NC12CCSC1Nc1[nH]ccc12: OC(=NC1CCCCCN1)NC12CCSC1Nc1[nH]ccc12, 0.503, 0.511
- O=C(NC1CCCCCN1)NC12CCSC1Nc1[nH]ccc12: OC(=NC1CCCCCN1)NC12CCSC1NC1=NC=CC12, 0.677, 0.671
- COCOC(=O)NCN: COCOC(O)=NCN, 0.764, 0.805
- CCC=CC(=O)CS(C)(=O)=O: CC=CC=C(O)CS(C)(=O)=O, 0.203, 0.212
- CCC=CC(=O)CS(C)(=O)=O: CC=CCC(O)=CS(C)(=O)=O, 0.203, 0.222
- CCC=CC(=O)CS(C)(=O)=O: CC=CCC(=O)CS(C)(=O)=O, 0.044, 0.039
- CCC=CC(=O)CS(C)(=O)=O: CCC=CC(O)=CS(C)(=O)=O, 0.118, 0.149
- OCCc1cc(CCc2ccnc(Sc3cccnc3)n2)ncn1: OCCC1=CC(=CCc2ccnc(Sc3cccnc3)n2)N=CN1, 0.982, 0.902
- OCCc1cc(CCc2ccnc(Sc3cccnc3)n2)ncn1: OCCc1cc(CC=C2C=CN=C(Sc3cccnc3)N2)ncn1, 0.811, 0.764
- OCCc1cc(CCc2ccnc(Sc3cccnc3)n2)ncn1: OCC=C1C=C(CC=C2C=CN=C(Sc3cccnc3)N2)N=CN1, 1.551, 1.517
- OCCc1cc(CCc2ccnc(Sc3cccnc3)n2)ncn1: OCC=C1C=C(CCc2ccnc(Sc3cccnc3)n2)NC=N1, 0.868, 0.820
- O=C(O)c1nc(CO)c[nH]1: OCC1=NC(=C(O)O)N=C1, 0.933, 0.938
- O=C(O)c1nc(CO)c[nH]1: O=C(O)C1N=CC(CO)=N1, 0.967, 0.956
- O=C(O)c1nc(CO)c[nH]1: O=C(O)c1ncc(CO)[nH]1, 0.004, 0.006